## Enthalpies of isomers (calculated, isolated molecules, 298.15 K)

### C7H10N8S (±3 kJ/mol)

isomer,relative enthalpy (kJ/mol)
CN(c1nnc[nH]1)[C@@H](N)/N=C/c1ncsn1,0
CSc1n[nH]c(/C=C(\CN)c2nn[nH]n2)n1,52
CC(C)(C)n1nnnc1/C=N/c1nnsn1,120

### C11H21OP (±1 kJ/mol)

isomer,relative enthalpy (kJ/mol)
C=C(CO/C=C/P(C)C)C(C)(C)C,0
C=C(CO/C=C\P(C)C)C(C)(C)C,7